Calculated enthalpies of homolysis (isolated molecules, 298.15 K, ±0.02 eV):

**COc1ccc(SC)nn1**

bond: radicals formed | enthalpy of homolysis (eV)
C-O: methyl radical, [CH3] + CSc1ccc([O])nn1 | 3.088
C-S: COc1ccc([S])nn1 + methyl radical, [CH3] | 3.168
C-S: COc1cc[c]nn1 + C[S] | 3.717
C-H: [CH2]Sc1ccc(OC)nn1 + hydrogen atom, [H] | 4.122
C-H: [CH2]Oc1ccc(SC)nn1 + hydrogen atom, [H] | 4.291
C-O: methoxy radical, C[O] + CSc1cc[c]nn1 | 4.550
C-H: COc1c[c]c(SC)nn1 + hydrogen atom, [H] | 4.853
C-H: COc1[c]cc(SC)nn1 + hydrogen atom, [H] | 4.899

**CS(=O)(=O)c1ccc(Br)nn1**

C-S: methyl radical, [CH3] + O=[S](=O)c1ccc(Br)nn1 | 3.232
C-S: C[S](=O)=O + Brc1cc[c]nn1 | 3.310
C-Br: CS(=O)(=O)c1cc[c]nn1 + bromine atom, [Br] | 3.361
C-H: [CH2]S(=O)(=O)c1ccc(Br)nn1 + hydrogen atom, [H] | 4.576
C-H: CS(=O)(=O)c1c[c]c(Br)nn1 + hydrogen atom, [H] | 4.924
C-H: CS(=O)(=O)c1[c]cc(Br)nn1 + hydrogen atom, [H] | 4.958